Computed reaction thermochemistry (isolated molecules, 298.15 K, ±3 kJ/mol):

| reaction | type | ΔH (kJ/mol) | ΔG (kJ/mol) |
| --- | --- | --- | --- |
| CC(C)(C)c1ccc2c(CO)c[nH]c2c1 ⇌ CC(C)(C)c1ccc2c(C=O)c[nH]c2c1 + [H][H] | loss of hydrogen from the alcohol | 49.7 | 15.9 |
| CC(C)(C)c1ccc2c(CO)c[nH]c2c1 + ClCl ⇌ CC(C)(CCl)c1ccc2c(CO)c[nH]c2c1 + Cl | chlorination of a saturated carbon | -120.1 | -116.2 |
| CC(C)(C)c1ccc2c(N)c[nH]c2c1 + C ⇌ CC(C)C + Cc1ccc2c(N)c[nH]c2c1 | exchange of groups with methane | 12.9 | 0.9 |
| CC(C)(C)c1ccc2c(N)c[nH]c2c1 + ClCl ⇌ CC(C)(CCl)c1ccc2c(N)c[nH]c2c1 + Cl | chlorination of a saturated carbon | -121.3 | -118.3 |